Computed enthalpies of isomers (gas phase, 298.15 K):

C9H9F3O2S (±0.7 kcal/mol)

isomer: ΔH relative to the lowest isomer listed (kcal/mol)
OC(O)(CS)c1ccc(C(F)(F)F)cc1: 0.0
CC(=O)O[C@@H](CC(F)(F)F)c1cccs1: 1.7
CS(=O)(=O)Cc1ccc(C(F)(F)F)cc1: 11.4
OCCc1ccc(S)cc1OC(F)(F)F: 13.9
CS(=O)(=O)[C@@H](c1ccccc1)C(F)(F)F: 17.6
COc1ccc(OC(F)(F)F)c(SC)c1: 24.0
FC(F)(F)OCSCOc1ccccc1: 24.6
C[S@@](=O)[C@H](OC(F)(F)F)c1ccccc1: 28.5

C15H28FOPS (±0.3 kcal/mol)

C=C[C@@]1([P@@](CF)CC(C)(C)[C@H](C)CO)CC[C@H](S)C1: 0.0
C=C[C@@]1([P@](CF)CC(C)(C)[C@@H](C)CO)CC[C@@H](S)C1: 0.5
C=C[C@@]1([P@@](CF)CC(C)(C)[C@@H](C)CO)CC[C@H](S)C1: 0.9
C=C[C@@]1([P@@](CF)CC(C)(C)[C@H](C)CO)CC[C@@H](S)C1: 0.9

C4H5F3O2S (±0.2 kcal/mol)

C[S@@](=O)/C=C/OC(F)(F)F: 0.0
C[S@@](=O)/C=C\OC(F)(F)F: 2.6

C17H16O (±0.3 kcal/mol)

c1ccc(C[C@H]2C=C[C@@H](c3ccco3)C=C2)cc1: 0.0
c1ccc(C[C@H]2C=C[C@H](c3ccco3)C=C2)cc1: 1.3